Conformers, computed (isolated molecules, atoms numbered as in the SMILES, hydrogens last, from a machine-learned potential, ±0.1 kcal/mol)

**CC/C=C/OCCC(=O)O**

conformer	shape	energy above the lowest (kcal/mol)
1	C1-C2-C3-C4 117°; C3-C4-O5-C6 0°; C4-O5-C6-C7 180°; O5-C6-C7-C8 -180°; C6-C7-C8-O9 1°	0.00
2	C1-C2-C3-C4 117°; C3-C4-O5-C6 0°; C4-O5-C6-C7 179°; O5-C6-C7-C8 -71°; C6-C7-C8-O9 -31°	0.18
3	C1-C2-C3-C4 -119°; C3-C4-O5-C6 0°; C4-O5-C6-C7 179°; O5-C6-C7-C8 -70°; C6-C7-C8-O9 -31°	0.19
4	C1-C2-C3-C4 117°; C3-C4-O5-C6 1°; C4-O5-C6-C7 179°; O5-C6-C7-C8 -61°; C6-C7-C8-O9 134°	0.68
5	C1-C2-C3-C4 -2°; C3-C4-O5-C6 -1°; C4-O5-C6-C7 179°; O5-C6-C7-C8 -71°; C6-C7-C8-O9 -30°	0.79

**CC/C=C\OCCC(=O)O**

conformer	shape	energy above the lowest (kcal/mol)
1	C1-C2-C3-C4 123°; C3-C4-O5-C6 -163°; C4-O5-C6-C7 -169°; O5-C6-C7-C8 70°; C6-C7-C8-O9 31°	0.00
2	C1-C2-C3-C4 114°; C3-C4-O5-C6 -167°; C4-O5-C6-C7 176°; O5-C6-C7-C8 -70°; C6-C7-C8-O9 -31°	0.07
3	C1-C2-C3-C4 -119°; C3-C4-O5-C6 -168°; C4-O5-C6-C7 -179°; O5-C6-C7-C8 -179°; C6-C7-C8-O9 -1°	0.09
4	C1-C2-C3-C4 -118°; C3-C4-O5-C6 144°; C4-O5-C6-C7 -75°; O5-C6-C7-C8 -64°; C6-C7-C8-O9 -44°	0.10
5	C1-C2-C3-C4 -117°; C3-C4-O5-C6 -170°; C4-O5-C6-C7 177°; O5-C6-C7-C8 -70°; C6-C7-C8-O9 -30°	0.15

**Cc1ccc(CC(=O)CCCO)cc1**

conformer	shape	energy above the lowest (kcal/mol)
1	C4-C5-C6-C7 -66°; C5-C6-C7-O8 106°; C6-C7-C9-C10 141°; C7-C9-C10-C11 -65°; C9-C10-C11-O12 -61°	0.00
2	C4-C5-C6-C7 67°; C5-C6-C7-O8 -105°; C6-C7-C9-C10 -141°; C7-C9-C10-C11 66°; C9-C10-C11-O12 61°	0.03
3	C4-C5-C6-C7 71°; C5-C6-C7-O8 -120°; C6-C7-C9-C10 169°; C7-C9-C10-C11 -80°; C9-C10-C11-O12 50°; hydrogen bond O12-H···O8 2.20 Å	1.05
4	C4-C5-C6-C7 -114°; C5-C6-C7-O8 -107°; C6-C7-C9-C10 93°; C7-C9-C10-C11 51°; C9-C10-C11-O12 49°; hydrogen bond O12-H···O8 2.14 Å	1.38
5	C4-C5-C6-C7 105°; C5-C6-C7-O8 8°; C6-C7-C9-C10 -156°; C7-C9-C10-C11 77°; C9-C10-C11-O12 -51°; hydrogen bond O12-H···O8 2.30 Å	1.85